Computed conformers of C1CO[C@@H]2C[C@@H]3CC[C@@H]3CC[C@@H]2C1 (isolated molecules, atoms numbered as in the SMILES, hydrogens last, ±0.1 kcal/mol)

conformer: shape | ΔE (kcal/mol)
- 1: C5 on C4 axial; C11 on C12 equatorial | 0.00
- 2: differs in other angles | 3.85
- 3: differs in other angles | 4.88